**Calculated tautomeric equilibria (gas phase, 298.15 K, machine-learned potential, ±1.5 kJ/mol)**

{"tautomer_a": "NNc1nnc(Br)o1", "tautomer_b": "NN=c1[nH]nc(Br)o1", "delta_h_a_to_b_kj_per_mol": 29.2, "delta_g_a_to_b_kj_per_mol": 29.0, "b_at_equilibrium": "<1"}
{"tautomer_a": "N#CCCC[N+](=O)[O-]", "tautomer_b": "N#CCCC=[N+]([O-])O", "delta_h_a_to_b_kj_per_mol": 43.8, "delta_g_a_to_b_kj_per_mol": 43.2, "b_at_equilibrium": "<1"}
{"tautomer_a": "C=C(C)C(=O)CC=O", "tautomer_b": "C=C(C)C(=O)C=CO", "delta_h_a_to_b_kj_per_mol": -16.7, "delta_g_a_to_b_kj_per_mol": -11.2, "b_at_equilibrium": 99}
{"tautomer_a": "C=C(C)C(=O)CC=O", "tautomer_b": "C=C(C)C(O)=CC=O", "delta_h_a_to_b_kj_per_mol": -18.1, "delta_g_a_to_b_kj_per_mol": -11.1, "b_at_equilibrium": 99}